Tautomers, computed (isolated molecules, 298.15 K, machine-learned potential, ±0.7 kcal/mol)

{"tautomer_a": "Cc1cc(C(F)(F)C(N)=O)c(C)nc1F", "tautomer_b": "C=C1NC(F)=C(C)C=C1C(F)(F)C(=N)O", "delta_h_a_to_b_kcal_per_mol": 39.6, "delta_g_a_to_b_kcal_per_mol": 40.2}
{"tautomer_a": "Cc1cc(C(F)(F)C(N)=O)c(C)nc1F", "tautomer_b": "Cc1cc(C(F)(F)C(=N)O)c(C)nc1F", "delta_h_a_to_b_kcal_per_mol": 12.0, "delta_g_a_to_b_kcal_per_mol": 12.5}
{"tautomer_a": "Cc1cc(C(F)(F)C(N)=O)c(C)nc1F", "tautomer_b": "C=C1NC(F)=C(C)C=C1C(F)(F)C(N)=O", "delta_h_a_to_b_kcal_per_mol": 27.6, "delta_g_a_to_b_kcal_per_mol": 27.8}
{"tautomer_a": "Cc1cc(C(F)(F)F)c(NCC=NO)[nH]1", "tautomer_b": "Cc1cc(C(F)(F)F)c(NCCN=O)[nH]1", "delta_h_a_to_b_kcal_per_mol": 16.3, "delta_g_a_to_b_kcal_per_mol": 16.1}
{"tautomer_a": "Cc1cc(C(F)(F)F)c(NCC=NO)[nH]1", "tautomer_b": "CC1=CC(C(F)(F)F)C(NCCN=O)=N1", "delta_h_a_to_b_kcal_per_mol": 18.6, "delta_g_a_to_b_kcal_per_mol": 18.5}
{"tautomer_a": "Cc1cc(C(F)(F)F)c(NCC=NO)[nH]1", "tautomer_b": "CC1=CC(C(F)(F)F)C(NCC=NO)=N1", "delta_h_a_to_b_kcal_per_mol": 3.4, "delta_g_a_to_b_kcal_per_mol": 3.3}
{"tautomer_a": "Cc1cc(C(F)(F)F)c(NCC=NO)[nH]1", "tautomer_b": "CC1=CC(C(F)(F)F)C(=NCCN=O)N1", "delta_h_a_to_b_kcal_per_mol": 20.9, "delta_g_a_to_b_kcal_per_mol": 21.3}
{"tautomer_a": "Cc1cc(C(N)=O)nnc1O", "tautomer_b": "CC1C=C(C(N)=O)N=NC1=O", "delta_h_a_to_b_kcal_per_mol": 34.2, "delta_g_a_to_b_kcal_per_mol": 33.8}
{"tautomer_a": "Cc1cc(C(N)=O)nnc1O", "tautomer_b": "CC1=CC(C(N)=O)N=NC1=O", "delta_h_a_to_b_kcal_per_mol": 32.2, "delta_g_a_to_b_kcal_per_mol": 31.8}
{"tautomer_a": "Cc1cc(C(N)=O)nnc1O", "tautomer_b": "Cc1cc(C(=N)O)nnc1O", "delta_h_a_to_b_kcal_per_mol": 14.4, "delta_g_a_to_b_kcal_per_mol": 14.7}
{"tautomer_a": "Cc1cc(C(N)=O)nnc1O", "tautomer_b": "Cc1cc(C(N)=O)n[nH]c1=O", "delta_h_a_to_b_kcal_per_mol": -5.6, "delta_g_a_to_b_kcal_per_mol": -5.8}